## Conformers (calculated, isolated molecules, atoms numbered as in the SMILES, hydrogens last, machine-learned potential, ±0.004 eV)

### CC(C)COC(=O)/C=C/S(C)(=O)=O

| conformer | shape | energy above the lowest (eV) |
| --- | --- | --- |
| 1 | C1-C2-C4-O5 61°; C2-C4-O5-C6 84°; C4-O5-C6-O7 1°; O5-C6-C8-C9 179°; C8-C9-S10-C11 -116° | 0.000 |
| 2 | C1-C2-C4-O5 174°; C2-C4-O5-C6 178°; C4-O5-C6-O7 0°; O5-C6-C8-C9 178°; C8-C9-S10-C11 -117° | 0.001 |
| 3 | C1-C2-C4-O5 174°; C2-C4-O5-C6 178°; C4-O5-C6-O7 -1°; O5-C6-C8-C9 -178°; C8-C9-S10-C11 117° | 0.001 |
| 4 | C1-C2-C4-O5 -62°; C2-C4-O5-C6 175°; C4-O5-C6-O7 0°; O5-C6-C8-C9 -180°; C8-C9-S10-C11 115° | 0.014 |
| 5 | C1-C2-C4-O5 64°; C2-C4-O5-C6 -104°; C4-O5-C6-O7 -1°; O5-C6-C8-C9 179°; C8-C9-S10-C11 -117° | 0.031 |

### CC(C)COC(=O)/C=C\S(C)(=O)=O

| conformer | shape | energy above the lowest (eV) |
| --- | --- | --- |
| 1 | C1-C2-C4-O5 177°; C2-C4-O5-C6 -81°; C4-O5-C6-O7 -7°; O5-C6-C8-C9 -119°; C8-C9-S10-C11 -84° | 0.000 |
| 2 | C1-C2-C4-O5 -174°; C2-C4-O5-C6 -173°; C4-O5-C6-O7 -5°; O5-C6-C8-C9 -116°; C8-C9-S10-C11 -85° | 0.036 |
| 3 | C1-C2-C4-O5 -62°; C2-C4-O5-C6 -179°; C4-O5-C6-O7 -7°; O5-C6-C8-C9 -116°; C8-C9-S10-C11 -85° | 0.042 |
| 4 | C1-C2-C4-O5 64°; C2-C4-O5-C6 -169°; C4-O5-C6-O7 -6°; O5-C6-C8-C9 -113°; C8-C9-S10-C11 -85° | 0.048 |

### CSCO[C@]1(NCc2nnco2)[C@H](SC)C[C@H](C)[C@H]1F

| conformer | shape | energy above the lowest (eV) |
| --- | --- | --- |
| 1 | C1-S2-C3-O4 178°; S2-C3-O4-C5 123°; C3-O4-C5-N6 -50°; O4-C5-N6-C7 -67°; C5-N6-C7-C8 -85° | 0.000 |
| 2 | C1-S2-C3-O4 -63°; S2-C3-O4-C5 -141°; C3-O4-C5-N6 57°; O4-C5-N6-C7 51°; C5-N6-C7-C8 -174° | 0.041 |
| 3 | C1-S2-C3-O4 -68°; S2-C3-O4-C5 -94°; C3-O4-C5-N6 31°; O4-C5-N6-C7 -162°; C5-N6-C7-C8 177° | 0.077 |
| 4 | C1-S2-C3-O4 73°; S2-C3-O4-C5 148°; C3-O4-C5-N6 60°; O4-C5-N6-C7 62°; C5-N6-C7-C8 -56° | 0.080 |
| 5 | C1-S2-C3-O4 178°; S2-C3-O4-C5 103°; C3-O4-C5-N6 -169°; O4-C5-N6-C7 43°; C5-N6-C7-C8 -84° | 0.099 |